Conformers, calculated (gas phase, atoms numbered as in the SMILES, hydrogens last, ±0.004 eV)

O=C[C@@H](CCO)CC(F)(F)F

| conformer | shape | ΔE (eV) |
| --- | --- | --- |
| 1 | O1-C2-C3-C4 7°; C2-C3-C4-C5 81°; C3-C4-C5-O6 -45°; C4-C5-O6-H18 -50°; C2-C3-C7-C8 160°; hydrogen bond O6-H···O1 2.23 Å | 0.000 |
| 2 | O1-C2-C3-C4 -6°; C2-C3-C4-C5 -84°; C3-C4-C5-O6 49°; C4-C5-O6-H18 50°; C2-C3-C7-C8 152°; hydrogen bond O6-H···O1 2.28 Å | 0.045 |
| 3 | O1-C2-C3-C4 -131°; C2-C3-C4-C5 -92°; C3-C4-C5-O6 59°; C4-C5-O6-H18 -178°; C2-C3-C7-C8 154° | 0.054 |
| 4 | O1-C2-C3-C4 -32°; C2-C3-C4-C5 -61°; C3-C4-C5-O6 -55°; C4-C5-O6-H18 179°; C2-C3-C7-C8 68° | 0.063 |
| 5 | O1-C2-C3-C4 99°; C2-C3-C4-C5 -66°; C3-C4-C5-O6 74°; C4-C5-O6-H18 -81°; C2-C3-C7-C8 68°; hydrogen bond O6-H···O1 2.21 Å | 0.065 |

NC(=O)C/C=C/[N+](=O)[O-]

| conformer | shape | ΔE (eV) |
| --- | --- | --- |
| 1 | H10-N1-C2-O3 179°; N1-C2-C4-C5 146°; C2-C4-C5-C6 -134°; C5-C6-N7-O8 0° | 0.000 |
| 2 | H10-N1-C2-O3 177°; N1-C2-C4-C5 132°; C2-C4-C5-C6 8°; C5-C6-N7-O8 -3° | 0.013 |
| 3 | H10-N1-C2-O3 -2°; N1-C2-C4-C5 110°; C2-C4-C5-C6 105°; C5-C6-N7-O8 179° | 0.036 |